## Electron affinities of radicals, computed (gas phase, 298.15 K, from a machine-learned potential, ±0.02 eV)

radical: anion, electron affinity (eV)
CC[CH]C(=O)SC[N+](=O)[O-]: CC[CH-]C(=O)SC[N+](=O)[O-], 2.576
CCCSC(=O)[CH]C(=O)O: CCCSC(=O)[CH-]C(=O)O, 3.321
CCCSC(=O)CC([O])=O: CCCSC(=O)CC(=O)[O-], 3.916